Conformers (computed, isolated molecules, atoms numbered as in the SMILES, hydrogens last, ±0.4 kJ/mol)

**O=C(OCCl)C(O)O**

| conformer | shape | ΔE (kJ/mol) |
| --- | --- | --- |
| 1 | O1-C2-O3-C4 4°; C2-O3-C4-Cl5 82°; O1-C2-C6-O7 -99°; C2-C6-O7-H12 69°; C2-C6-O8-H13 -22°; hydrogen bond O8-H···O1 2.13 Å | 0.00 |
| 2 | O1-C2-O3-C4 1°; C2-O3-C4-Cl5 85°; O1-C2-C6-O7 -24°; C2-C6-O7-H12 20°; C2-C6-O8-H13 -76°; hydrogen bond O7-H···O1 2.12 Å | 0.35 |
| 3 | O1-C2-O3-C4 -2°; C2-O3-C4-Cl5 178°; O1-C2-C6-O7 -24°; C2-C6-O7-H12 37°; C2-C6-O8-H13 -180° | 3.79 |
| 4 | O1-C2-O3-C4 -2°; C2-O3-C4-Cl5 180°; O1-C2-C6-O7 -28°; C2-C6-O7-H12 24°; C2-C6-O8-H13 -71°; hydrogen bond O7-H···O1 2.15 Å | 7.13 |
| 5 | O1-C2-O3-C4 0°; C2-O3-C4-Cl5 179°; O1-C2-C6-O7 117°; C2-C6-O7-H12 53°; C2-C6-O8-H13 -53° | 12.43 |

**O=C(OCCl)[C@@H](O)S**

| conformer | shape | ΔE (kJ/mol) |
| --- | --- | --- |
| 1 | O1-C2-O3-C4 -1°; C2-O3-C4-Cl5 85°; O1-C2-C6-O7 -29°; C2-C6-O7-H12 32°; C2-C6-S8-H13 -55°; hydrogen bond O7-H···O1 2.21 Å | 0.00 |
| 2 | O1-C2-O3-C4 -5°; C2-O3-C4-Cl5 -83°; O1-C2-C6-O7 -25°; C2-C6-O7-H12 40°; C2-C6-S8-H13 175° | 3.26 |
| 3 | O1-C2-O3-C4 1°; C2-O3-C4-Cl5 85°; O1-C2-C6-O7 -16°; C2-C6-O7-H12 31°; C2-C6-S8-H13 -173° | 3.31 |
| 4 | O1-C2-O3-C4 -3°; C2-O3-C4-Cl5 -176°; O1-C2-C6-O7 -30°; C2-C6-O7-H12 32°; C2-C6-S8-H13 -56°; hydrogen bond O7-H···O1 2.21 Å | 6.57 |
| 5 | O1-C2-O3-C4 -2°; C2-O3-C4-Cl5 -179°; O1-C2-C6-O7 -22°; C2-C6-O7-H12 37°; C2-C6-S8-H13 -180° | 10.15 |

**O=C(OCCl)[C@@H](O)c1ccccc1**

| conformer | shape | ΔE (kJ/mol) |
| --- | --- | --- |
| 1 | O1-C2-O3-C4 1°; C2-O3-C4-Cl5 84°; O1-C2-C6-O7 -6°; C2-C6-O7-H17 1°; C2-C6-C8-C9 91°; hydrogen bond O7-H···O1 2.05 Å | 0.00 |
| 2 | O1-C2-O3-C4 -6°; C2-O3-C4-Cl5 -83°; O1-C2-C6-O7 -12°; C2-C6-O7-H17 8°; C2-C6-C8-C9 90°; hydrogen bond O7-H···O1 2.07 Å | 0.25 |
| 3 | O1-C2-O3-C4 -3°; C2-O3-C4-Cl5 -178°; O1-C2-C6-O7 -12°; C2-C6-O7-H17 8°; C2-C6-C8-C9 -97°; hydrogen bond O7-H···O1 2.06 Å | 6.28 |
| 4 | O1-C2-O3-C4 -3°; C2-O3-C4-Cl5 179°; O1-C2-C6-O7 -15°; C2-C6-O7-H17 13°; C2-C6-C8-C9 81°; hydrogen bond O7-H···O1 2.07 Å | 6.30 |
| 5 | O1-C2-O3-C4 -3°; C2-O3-C4-Cl5 -177°; O1-C2-C6-O7 -9°; C2-C6-O7-H17 6°; C2-C6-C8-C9 85°; hydrogen bond O7-H···O1 2.05 Å | 6.36 |

**O=C(OCF)C(O)O**

| conformer | shape | ΔE (kJ/mol) |
| --- | --- | --- |
| 1 | O1-C2-O3-C4 0°; C2-O3-C4-F5 84°; O1-C2-C6-O7 102°; C2-C6-O7-H12 -178°; C2-C6-O8-H13 34° | 0.00 |
| 2 | O1-C2-O3-C4 0°; C2-O3-C4-F5 82°; O1-C2-C6-O7 102°; C2-C6-O7-H12 -78°; C2-C6-O8-H13 18°; hydrogen bond O8-H···O1 2.10 Å | 3.13 |
| 3 | O1-C2-O3-C4 0°; C2-O3-C4-F5 176°; O1-C2-C6-O7 -134°; C2-C6-O7-H12 -55°; C2-C6-O8-H13 -174° | 11.24 |
| 4 | O1-C2-O3-C4 177°; C2-O3-C4-F5 -74°; O1-C2-C6-O7 108°; C2-C6-O7-H12 -79°; C2-C6-O8-H13 12°; hydrogen bond O8-H···O1 2.00 Å | 18.14 |
| 5 | O1-C2-O3-C4 169°; C2-O3-C4-F5 77°; O1-C2-C6-O7 -124°; C2-C6-O7-H12 172°; C2-C6-O8-H13 60° | 28.20 |